Computed conformers (isolated molecules, atoms numbered as in the SMILES, hydrogens last, ±0.1 kcal/mol):

**O=C(O)CC[SiH2]Oc1ccccc1**

| conformer | shape | relative energy (kcal/mol) |
| --- | --- | --- |
| 1 | O1-C2-O3-H14 1°; O1-C2-C4-C5 3°; C2-C4-C5-Si6 -68°; C4-C5-Si6-O7 -45°; C5-Si6-O7-C8 72° | 0.00 |
| 2 | O1-C2-O3-H14 0°; O1-C2-C4-C5 -1°; C2-C4-C5-Si6 179°; C4-C5-Si6-O7 -47°; C5-Si6-O7-C8 -49° | 0.06 |
| 3 | O1-C2-O3-H14 0°; O1-C2-C4-C5 -9°; C2-C4-C5-Si6 -73°; C4-C5-Si6-O7 -62°; C5-Si6-O7-C8 177° | 0.29 |
| 4 | O1-C2-O3-H14 -1°; O1-C2-C4-C5 -9°; C2-C4-C5-Si6 -72°; C4-C5-Si6-O7 -53°; C5-Si6-O7-C8 -50° | 0.30 |
| 5 | O1-C2-O3-H14 0°; O1-C2-C4-C5 6°; C2-C4-C5-Si6 -175°; C4-C5-Si6-O7 55°; C5-Si6-O7-C8 79° | 0.93 |

**O=C(O)CC[SiH2]c1ccc(F)cc1**

| conformer | shape | relative energy (kcal/mol) |
| --- | --- | --- |
| 1 | O1-C2-O3-H14 0°; O1-C2-C4-C5 3°; C2-C4-C5-Si6 -178°; C4-C5-Si6-C7 59°; C5-Si6-C7-C8 -104° | 0.00 |
| 2 | O1-C2-O3-H14 -1°; O1-C2-C4-C5 105°; C2-C4-C5-Si6 -61°; C4-C5-Si6-C7 -55°; C5-Si6-C7-C8 -99° | 0.03 |
| 3 | O1-C2-O3-H14 0°; O1-C2-C4-C5 -27°; C2-C4-C5-Si6 -81°; C4-C5-Si6-C7 47°; C5-Si6-C7-C8 -110° | 0.05 |
| 4 | O1-C2-O3-H14 -1°; O1-C2-C4-C5 -14°; C2-C4-C5-Si6 -74°; C4-C5-Si6-C7 -59°; C5-Si6-C7-C8 98° | 0.40 |
| 5 | O1-C2-O3-H14 0°; O1-C2-C4-C5 -1°; C2-C4-C5-Si6 180°; C4-C5-Si6-C7 180°; C5-Si6-C7-C8 -89° | 0.51 |

**O=C(O)C[SiH2]C1CCC1**

| conformer | shape | relative energy (kcal/mol) |
| --- | --- | --- |
| 1 | O1-C2-O3-H10 0°; O1-C2-C4-Si5 94°; C2-C4-Si5-C6 -48°; C4-Si5-C6-C7 175° | 0.00 |
| 2 | O1-C2-O3-H10 0°; O1-C2-C4-Si5 83°; C2-C4-Si5-C6 -61°; C4-Si5-C6-C7 -64° | 0.03 |
| 3 | O1-C2-O3-H10 0°; O1-C2-C4-Si5 93°; C2-C4-Si5-C6 -58°; C4-Si5-C6-C7 -36° | 0.19 |
| 4 | O1-C2-O3-H10 0°; O1-C2-C4-Si5 -90°; C2-C4-Si5-C6 -59°; C4-Si5-C6-C7 -168° | 0.32 |
| 5 | O1-C2-O3-H10 1°; O1-C2-C4-Si5 -91°; C2-C4-Si5-C6 79°; C4-Si5-C6-C7 -53° | 0.56 |

**O=C(O)C[SiH2]CC1CC1**

| conformer | shape | relative energy (kcal/mol) |
| --- | --- | --- |
| 1 | O1-C2-O3-H10 0°; O1-C2-C4-Si5 97°; C2-C4-Si5-C6 -68°; C4-Si5-C6-C7 62°; Si5-C6-C7-C8 78° | 0.00 |
| 2 | O1-C2-O3-H10 -1°; O1-C2-C4-Si5 80°; C2-C4-Si5-C6 -64°; C4-Si5-C6-C7 177°; Si5-C6-C7-C8 -153° | 0.09 |
| 3 | O1-C2-O3-H10 0°; O1-C2-C4-Si5 -113°; C2-C4-Si5-C6 58°; C4-Si5-C6-C7 -71°; Si5-C6-C7-C8 94° | 0.38 |
| 4 | O1-C2-O3-H10 -1°; O1-C2-C4-Si5 58°; C2-C4-Si5-C6 59°; C4-Si5-C6-C7 -66°; Si5-C6-C7-C8 167° | 0.71 |
| 5 | O1-C2-O3-H10 0°; O1-C2-C4-Si5 3°; C2-C4-Si5-C6 179°; C4-Si5-C6-C7 60°; Si5-C6-C7-C8 -87° | 1.93 |

**O=C(O)C[SiH2]COc1ccccc1**

| conformer | shape | relative energy (kcal/mol) |
| --- | --- | --- |
| 1 | O1-C2-O3-H14 5°; O1-C2-C4-Si5 -91°; C2-C4-Si5-C6 -40°; C4-Si5-C6-O7 67°; Si5-C6-O7-C8 -158° | 0.00 |
| 2 | O1-C2-O3-H14 1°; O1-C2-C4-Si5 97°; C2-C4-Si5-C6 67°; C4-Si5-C6-O7 57°; Si5-C6-O7-C8 -178° | 0.31 |
| 3 | O1-C2-O3-H14 -1°; O1-C2-C4-Si5 -96°; C2-C4-Si5-C6 -63°; C4-Si5-C6-O7 -177°; Si5-C6-O7-C8 179° | 0.93 |
| 4 | O1-C2-O3-H14 0°; O1-C2-C4-Si5 1°; C2-C4-Si5-C6 -179°; C4-Si5-C6-O7 -55°; Si5-C6-O7-C8 180° | 1.78 |

**O=C(O)C[SiH2]C[N+](=O)[O-]**

| conformer | shape | relative energy (kcal/mol) |
| --- | --- | --- |
| 1 | O1-C2-O3-H10 -1°; O1-C2-C4-Si5 3°; C2-C4-Si5-C6 57°; C4-Si5-C6-N7 62°; Si5-C6-N7-O8 -71° | 0.00 |
| 2 | O1-C2-O3-H10 -1°; O1-C2-C4-Si5 -110°; C2-C4-Si5-C6 -77°; C4-Si5-C6-N7 -79°; Si5-C6-N7-O8 -118° | 0.36 |
| 3 | O1-C2-O3-H10 1°; O1-C2-C4-Si5 -64°; C2-C4-Si5-C6 61°; C4-Si5-C6-N7 163°; Si5-C6-N7-O8 56° | 0.88 |
| 4 | O1-C2-O3-H10 0°; O1-C2-C4-Si5 -4°; C2-C4-Si5-C6 180°; C4-Si5-C6-N7 53°; Si5-C6-N7-O8 89° | 1.48 |
| 5 | O1-C2-O3-H10 1°; O1-C2-C4-Si5 99°; C2-C4-Si5-C6 64°; C4-Si5-C6-N7 172°; Si5-C6-N7-O8 -93° | 1.49 |